# Computed reaction enthalpies from bond strengths (isolated molecules, 298.15 K, bond dissociation enthalpies in kcal/mol, ±0.5 kcal/mol)

FN1CCC(Br)C1 + C → CF + BrC1CCNC1: ΔH -30.1 kcal/mol
  broken: F-N in FN1CCC(Br)C1 68.1, C-H in C 104.7
  formed: F-C in CF 110.3, N-H in BrC1CCNC1 92.6